Electron affinities of radicals (calculated, isolated molecules, 298.15 K, machine-learned potential, ±0.4 kcal/mol)

radical: anion; electron affinity (kcal/mol)
- [O]C([SiH3])CC=O: O=CCC([O-])[SiH3]; 53.6
- O=C[CH]C(O)[SiH3]: O=C[CH-]C(O)[SiH3]; 55.2